**Reaction thermochemistry, calculated (gas phase, 298.15 K, ±0.02 to 0.05 eV)**

reaction: type; reaction enthalpy (eV); Gibbs energy of reaction (eV); log10 K
- CC(Cl)CC[N+](=O)[O-] -> CC=CC[N+](=O)[O-] + Cl: loss of hydrogen chloride; 0.718; 0.223; -3.8
- CC(Cl)CC[N+](=O)[O-] + O -> CC(O)CC[N+](=O)[O-] + Cl: exchange of chlorine for hydroxyl; 0.201; 0.209; -3.5
- CC(Cl)CC[N+](=O)[O-] + C -> CC(C)Cl + CC[N+](=O)[O-]: exchange of groups with methane; 0.118; 0.008; -0.1
- CC(Cl)CC[N+](=O)[O-] -> C=CCC[N+](=O)[O-] + Cl: loss of hydrogen chloride; 0.784; 0.301; -5.1
- CC(Cl)CC[N+](=O)[O-] + C -> CC + O=[N+]([O-])CCCCl: exchange of groups with methane; 0.270; 0.222; -3.8
- CC(Cl)CC[N+](=O)[O-] + ClCl -> CC(Cl)(Cl)CC[N+](=O)[O-] + Cl: chlorination of a saturated carbon; -1.156; -1.127; 19.1
- CC(Cl)CC[N+](=O)[O-] + ClCl -> O=[N+]([O-])CCC(Cl)CCl + Cl: chlorination of a saturated carbon; -1.133; -1.108; 18.7
- CC(Cl)CC[N+](=O)[O-] + 3 [H][H] -> CC(Cl)CCN + 2 O: reduction of the nitro group with hydrogen; -4.461; -4.324; 73.1
- N#Cc1ccc(C(N)=O)c(C(N)=O)c1 + O[N+](=O)[O-] -> N#Cc1cc(C(N)=O)c(C(N)=O)c([N+](=O)[O-])c1 + O: nitration of the aromatic ring with nitric acid; -1.002; -0.927; 15.7
- N#Cc1ccc(C(N)=O)c(C(N)=O)c1 + O -> N + N#Cc1ccc(C(=O)O)c(C(N)=O)c1: hydrolysis of the C(=O)-N bond; 0.158; 0.180; -3.0
- N#Cc1ccc(C(N)=O)c(C(N)=O)c1 + O -> NC(=O)c1ccc(C(N)=O)c(C(N)=O)c1: addition of water to the C≡N bond; -0.838; -0.345; 5.8
- N#Cc1ccc(C(N)=O)c(C(N)=O)c1 + ClCl -> N#Cc1ccc(C(N)=O)c(C(N)=O)c1Cl + Cl: chlorination of the aromatic ring; -1.106; -1.085; 18.3
- N#Cc1ccc(C(N)=O)c(C(N)=O)c1 + C -> Cc1cc(C#N)ccc1C(N)=O + NC=O: exchange of groups with methane; 0.306; 0.180; -3.0
- N#Cc1ccc(C(N)=O)c(C(N)=O)c1 + O[N+](=O)[O-] -> N#Cc1cc(C(N)=O)c(C(N)=O)cc1[N+](=O)[O-] + O: nitration of the aromatic ring with nitric acid; -0.957; -0.890; 15.0
- N#Cc1ccc(C(N)=O)c(C(N)=O)c1 + C -> Cc1ccc(C#N)cc1C(N)=O + NC=O: exchange of groups with methane; 0.295; 0.171; -2.9
- N#Cc1ccc(C(N)=O)c(C(N)=O)c1 + O -> N + N#Cc1ccc(C(N)=O)c(C(=O)O)c1: hydrolysis of the C(=O)-N bond; 0.166; 0.177; -3.0
- C=CCc1ccc(C#CC)[nH]1 + O -> CC#Cc1ccc(CC(C)O)[nH]1: addition of water to the C=C bond; -0.620; -0.112; 1.9
- C=CCc1ccc(C#CC)[nH]1 + O -> CC#Cc1ccc(CCCO)[nH]1: addition of water to the C=C bond; -0.429; 0.084; -1.4
- C=CCc1ccc(C#CC)[nH]1 + C -> C=C + CC#Cc1ccc(CC)[nH]1: exchange of groups with methane; 0.253; 0.209; -3.5
- C=CCc1ccc(C#CC)[nH]1 + Br -> CC#Cc1ccc(CCCBr)[nH]1: addition of hydrogen bromide to the C=C bond; -0.804; -0.300; 5.1
- C=CCc1ccc(C#CC)[nH]1 + [H][H] -> C=CCc1ccc(C=CC)[nH]1: hydrogenation of the C#C bond to C=C; -1.720; -1.304; 22.0
- C=CCc1ccc(C#CC)[nH]1 + ClCl -> C=CCc1cc(Cl)c(C#CC)[nH]1 + Cl: chlorination of the aromatic ring; -1.199; -1.176; 19.9
- C=CCc1ccc(C#CC)[nH]1 + [H][H] -> CC#Cc1ccc(CCC)[nH]1: hydrogenation of the C=C bond; -1.291; -0.912; 15.4
- C=CCc1ccc(C#CC)[nH]1 + Cl -> CC#Cc1ccc(CCCCl)[nH]1: addition of hydrogen chloride to the C=C bond; -0.705; -0.209; 3.5
- CS(=O)(=O)C1CCCC1C(=O)O + ClCl -> CS(=O)(=O)C1CCC(Cl)C1C(=O)O + Cl: chlorination of a saturated carbon; -1.263; -1.231; 20.8
- CS(=O)(=O)C1CCCC1C(=O)O + CN -> CNC(=O)C1CCCC1S(C)(=O)=O + O: condensation of the acid with methylamine; -0.420; -0.409; 6.9
- CS(=O)(=O)C1CCCC1C(=O)O + C -> CC1CCCC1S(C)(=O)=O + O=CO: exchange of groups with methane; 0.390; 0.274; -4.6
- CS(=O)(=O)C1CCCC1C(=O)O -> CS(=O)(=O)C1CCCC1 + O=C=O: loss of carbon dioxide; -0.222; -0.727; 12.3
- CS(=O)(=O)C1CCCC1C(=O)O + CO -> COC(=O)C1CCCC1S(C)(=O)=O + O: esterification with methanol; -0.234; -0.209; 3.5
- CS(=O)(=O)C1CCCC1C(=O)O + ClCl -> CS(=O)(=O)C1CC(Cl)CC1C(=O)O + Cl: chlorination of a saturated carbon; -1.353; -1.347; 22.8
- c1ncc2c(n1)SC2 + ClCl -> Clc1ncnc2c1CS2 + Cl: chlorination of the aromatic ring; -1.350; -1.331; 22.5
- c1ncc2c(n1)SC2 + O[N+](=O)[O-] -> O=[N+]([O-])c1ncnc2c1CS2 + O: nitration of the aromatic ring with nitric acid; -1.190; -1.135; 19.2
- c1ncc2c(n1)SC2 + ClCl -> Clc1ncc2c(n1)SC2 + Cl: chlorination of the aromatic ring; -1.275; -1.253; 21.2
- c1ncc2c(n1)SC2 + ClCl -> ClC1Sc2ncncc21 + Cl: chlorination of a saturated carbon; -1.114; -1.099; 18.6
- c1ncc2c(n1)SC2 + OO -> O=S1Cc2cncnc21 + O: oxidation of the sulfur atom with hydrogen peroxide; -1.923; -1.880; 31.8
- c1ncc2c(n1)SC2 + O[N+](=O)[O-] -> O=[N+]([O-])c1ncc2c(n1)SC2 + O: nitration of the aromatic ring with nitric acid; -1.040; -0.986; 16.7
- c1cncc(OCc2ccc3nnccc3c2)c1 + O[N+](=O)[O-] -> O=[N+]([O-])c1cc(COc2cccnc2)cc2ccnnc12 + O: nitration of the aromatic ring with nitric acid; -0.921; -0.864; 14.6
- c1cncc(OCc2ccc3nnccc3c2)c1 + ClCl -> ClC(Oc1cccnc1)c1ccc2nnccc2c1 + Cl: chlorination of a saturated carbon; -1.307; -1.291; 21.8
- c1cncc(OCc2ccc3nnccc3c2)c1 + ClCl -> Clc1cncc(OCc2ccc3nnccc3c2)c1 + Cl: chlorination of the aromatic ring; -1.234; -1.197; 20.2
- c1cncc(OCc2ccc3nnccc3c2)c1 + O[N+](=O)[O-] -> O=[N+]([O-])c1ccncc1OCc1ccc2nnccc2c1 + O: nitration of the aromatic ring with nitric acid; -1.006; -0.935; 15.8
- c1cncc(OCc2ccc3nnccc3c2)c1 + C -> COc1cccnc1 + Cc1ccc2nnccc2c1: exchange of groups with methane; 0.162; 0.015; -0.3
- c1cncc(OCc2ccc3nnccc3c2)c1 + ClCl -> Clc1c(COc2cccnc2)ccc2nnccc12 + Cl: chlorination of the aromatic ring; -1.244; -1.210; 20.5
- CC(CCc1ccccc1)C(F)(F)F + ClCl -> CC(CCc1cccc(Cl)c1)C(F)(F)F + Cl: chlorination of the aromatic ring; -1.280; -1.246; 21.1
- CC(CCc1ccccc1)C(F)(F)F + O[N+](=O)[O-] -> CC(CCc1cccc([N+](=O)[O-])c1)C(F)(F)F + O: nitration of the aromatic ring with nitric acid; -1.310; -1.235; 20.9
- CC(CCc1ccccc1)C(F)(F)F + ClCl -> FC(F)(F)C(CCl)CCc1ccccc1 + Cl: chlorination of a saturated carbon; -1.129; -1.091; 18.4
- CC(CCc1ccccc1)C(F)(F)F + ClCl -> CC(CCc1ccccc1Cl)C(F)(F)F + Cl: chlorination of the aromatic ring; -1.288; -1.249; 21.1
- CC(CCc1ccccc1)C(F)(F)F + C -> CC(F)(F)F + CCCCc1ccccc1: exchange of groups with methane; 0.148; 0.029; -0.5
- CC(CCc1ccccc1)C(F)(F)F + ClCl -> CC(CC(Cl)c1ccccc1)C(F)(F)F + Cl: chlorination of a saturated carbon; -1.283; -1.265; 21.4
- CC(CCc1ccccc1)C(F)(F)F + O[N+](=O)[O-] -> CC(CCc1ccccc1[N+](=O)[O-])C(F)(F)F + O: nitration of the aromatic ring with nitric acid; -1.208; -1.134; 19.2
- CC(CCc1ccccc1)C(F)(F)F + C -> CC(C)CCc1ccccc1 + FC(F)F: exchange of groups with methane; 0.441; 0.344; -5.8
- C=CCC=CC(=O)CN + C#N -> C=CCC=CC(O)(C#N)CN: addition of hydrogen cyanide to the carbonyl group; -0.488; 0.045; -0.8
- C=CCC=CC(=O)CN + NO -> C=CCC=CC(CN)=NO + O: oxime formation; -0.436; -0.329; 5.6
- C=CCC=CC(=O)CN + BrBr -> NCC(=O)C=CCC(Br)CBr: addition of bromine to the C=C bond; -1.192; -0.652; 11.0
- C=CCC=CC(=O)CN + Cl -> CC(Cl)CC=CC(=O)CN: addition of hydrogen chloride to the C=C bond; -0.770; -0.291; 4.9
- C=CCC=CC(=O)CN + [H][H] -> C=CCC=CC(O)CN: hydrogenation of the C=O bond; -0.544; -0.132; 2.2
- C=CCC=CC(=O)CN + O -> CC(O)CC=CC(=O)CN: addition of water to the C=C bond; -0.559; -0.068; 1.1
- C=CCC=CC(=O)CN + [H][H] -> CCCC=CC(=O)CN: hydrogenation of the C=C bond; -1.318; -0.945; 16.0
- C=CCC=CC(=O)CN + CO -> C=CCC=CC(O)(CN)OC: addition of methanol to the carbonyl group; -0.438; 0.171; -2.9
- O=CN1CCC([N+](=O)[O-])CC1 + ClCl -> O=CN1CCC([N+](=O)[O-])CC1Cl + Cl: chlorination of a saturated carbon; -1.364; -1.337; 22.6
- O=CN1CCC([N+](=O)[O-])CC1 + OO -> O=C(O)N1CCC([N+](=O)[O-])CC1 + O: oxidation of the C(=O)-H group with hydrogen peroxide; -3.568; -3.504; 59.2
- O=CN1CCC([N+](=O)[O-])CC1 + ClCl -> O=CN1CCC([N+](=O)[O-])C(Cl)C1 + Cl: chlorination of a saturated carbon; -1.240; -1.214; 20.5
- O=CN1CCC([N+](=O)[O-])CC1 + 3 [H][H] -> NC1CCN(C=O)CC1 + 2 O: reduction of the nitro group with hydrogen; -4.523; -4.377; 74.0
- CN(C)C(COc1ccccc1)=NO + ClCl -> CN(C)C(COc1cccc(Cl)c1)=NO + Cl: chlorination of the aromatic ring; -1.289; -1.259; 21.3
- CN(C)C(COc1ccccc1)=NO + ClCl -> CN(CCl)C(COc1ccccc1)=NO + Cl: chlorination of a saturated carbon; -1.442; -1.409; 23.8
- CN(C)C(COc1ccccc1)=NO + ClCl -> CN(C)C(COc1ccccc1Cl)=NO + Cl: chlorination of the aromatic ring; -1.168; -1.138; 19.2
- CN(C)C(COc1ccccc1)=NO + O[N+](=O)[O-] -> CN(C)C(COc1cccc([N+](=O)[O-])c1)=NO + O: nitration of the aromatic ring with nitric acid; -1.358; -1.284; 21.7
- CN(C)C(COc1ccccc1)=NO + ClCl -> CN(C)C(=NO)C(Cl)Oc1ccccc1 + Cl: chlorination of a saturated carbon; -1.196; -1.181; 20.0
- CN(C)C(COc1ccccc1)=NO + O[N+](=O)[O-] -> CN(C)C(COc1ccc([N+](=O)[O-])cc1)=NO + O: nitration of the aromatic ring with nitric acid; -1.386; -1.315; 22.2
- CN(C)C(COc1ccccc1)=NO + [H][H] -> CN(C)C(COc1ccccc1)NO: hydrogenation of the C=N bond; -0.423; -0.042; 0.7
- CN(C)C(COc1ccccc1)=NO + C -> CC(=NO)N(C)C + COc1ccccc1: exchange of groups with methane; 0.137; -0.004; 0.1
- COCCOS(=O)(=O)OC + ClCl -> COCC(Cl)OS(=O)(=O)OC + Cl: chlorination of a saturated carbon; -1.235; -1.229; 20.8
- COCCOS(=O)(=O)OC + C -> CCOC + COS(=O)(=O)OC: exchange of groups with methane; 0.189; 0.074; -1.2
- COCCOS(=O)(=O)OC + ClCl -> COS(=O)(=O)OCCOCCl + Cl: chlorination of a saturated carbon; -1.414; -1.377; 23.3
- COCCOS(=O)(=O)OC + O -> COCCO + COS(=O)(=O)O: hydrolysis of the sulfonate or sulfate; 0.144; 0.053; -0.9
- COCCOS(=O)(=O)OC + C -> CCOS(=O)(=O)OC + COC: exchange of groups with methane; 0.190; 0.088; -1.5
- COCCOS(=O)(=O)OC + O -> CO + COCCOS(=O)(=O)O: hydrolysis of the sulfonate or sulfate; 0.035; 0.026; -0.4
- Nc1nc(=O)[nH]cc1-c1cccs1 + O[N+](=O)[O-] -> Nc1nc(=O)[nH]cc1-c1cc([N+](=O)[O-])cs1 + O: nitration of the aromatic ring with nitric acid; -1.189; -1.127; 19.0
- Nc1nc(=O)[nH]cc1-c1cccs1 + O[N+](=O)[O-] -> Nc1nc(=O)[nH]cc1-c1sccc1[N+](=O)[O-] + O: nitration of the aromatic ring with nitric acid; -1.132; -1.059; 17.9
- Nc1nc(=O)[nH]cc1-c1cccs1 + ClCl -> Nc1nc(=O)[nH]cc1-c1ccc(Cl)s1 + Cl: chlorination of the aromatic ring; -1.081; -1.059; 17.9
- Nc1nc(=O)[nH]cc1-c1cccs1 + ClCl -> Nc1nc(=O)[nH]c(Cl)c1-c1cccs1 + Cl: chlorination of the aromatic ring; -1.200; -1.201; 20.3